**Conformers, computed (gas phase, atoms numbered as in the SMILES, hydrogens last, from a machine-learned potential, ±0.4 kJ/mol)**

**C=CC[C@]1(N(C)C(=O)Nc2cn[nH]n2)N[C@@H]1C**

{"conformer": "1", "shape": "C1-C2-C3-C4 -113°; C2-C3-C4-N5 -62°; C3-C4-N5-C6 -68°; C4-N5-C7-O8 -167°; N5-C7-N9-C10 -175°", "relative_energy_kj_per_mol": 0.0}
{"conformer": "2", "shape": "C1-C2-C3-C4 -89°; C2-C3-C4-N5 169°; C3-C4-N5-C6 76°; C4-N5-C7-O8 153°; N5-C7-N9-C10 -177°; hydrogen bond N9-H···N15 2.00 Å", "relative_energy_kj_per_mol": 2.3}
{"conformer": "3", "shape": "C1-C2-C3-C4 -119°; C2-C3-C4-N5 65°; C3-C4-N5-C6 -83°; C4-N5-C7-O8 -169°; N5-C7-N9-C10 177°", "relative_energy_kj_per_mol": 2.5}
{"conformer": "4", "shape": "C1-C2-C3-C4 -120°; C2-C3-C4-N5 63°; C3-C4-N5-C6 -90°; C4-N5-C7-O8 -169°; N5-C7-N9-C10 176°", "relative_energy_kj_per_mol": 5.3}
{"conformer": "5", "shape": "C1-C2-C3-C4 -117°; C2-C3-C4-N5 64°; C3-C4-N5-C6 -84°; C4-N5-C7-O8 7°; N5-C7-N9-C10 -176°", "relative_energy_kj_per_mol": 6.1}

**C=CC[C@]1(N)C[C@H](Nc2ccn[nH]2)C[C@]1([C@H](C)C(=O)OC)P(C)C**

{"conformer": "1", "shape": "C1-C2-C3-C4 -111°; C2-C3-C4-N5 60°; C3-C4-N5-H30 48°; C6-C7-N8-C9 -180°; C7-N8-C9-C10 -16°; hydrogen bond N5-H···O19 2.17 Å", "relative_energy_kj_per_mol": 0.0}
{"conformer": "2", "shape": "C1-C2-C3-C4 -112°; C2-C3-C4-N5 57°; C3-C4-N5-H30 -66°; C6-C7-N8-C9 70°; C7-N8-C9-C10 12°", "relative_energy_kj_per_mol": 20.0}
{"conformer": "3", "shape": "C1-C2-C3-C4 -126°; C2-C3-C4-N5 48°; C3-C4-N5-H30 25°; C6-C7-N8-C9 66°; C7-N8-C9-C10 -162°; hydrogen bond N5-H···O19 1.91 Å", "relative_energy_kj_per_mol": 24.3}
{"conformer": "4", "shape": "C1-C2-C3-C4 -113°; C2-C3-C4-N5 58°; C3-C4-N5-H30 -71°; C6-C7-N8-C9 67°; C7-N8-C9-C10 7°", "relative_energy_kj_per_mol": 25.0}
{"conformer": "5", "shape": "C1-C2-C3-C4 -107°; C2-C3-C4-N5 65°; C3-C4-N5-H30 -165°; C6-C7-N8-C9 -178°; C7-N8-C9-C10 156°", "relative_energy_kj_per_mol": 25.3}

**C=CC[C@]1(N)C[C@H](Nc2ccn[nH]2)C[C@]1([C@@H](C)C(=O)OC)P(C)C**

{"conformer": "1", "shape": "C1-C2-C3-C4 113°; C2-C3-C4-N5 57°; C3-C4-N5-H30 -71°; C6-C7-N8-C9 69°; C7-N8-C9-C10 12°", "relative_energy_kj_per_mol": 0.0}
{"conformer": "2", "shape": "C1-C2-C3-C4 -112°; C2-C3-C4-N5 57°; C3-C4-N5-H30 52°; C6-C7-N8-C9 176°; C7-N8-C9-C10 -8°", "relative_energy_kj_per_mol": 0.7}
{"conformer": "3", "shape": "C1-C2-C3-C4 -111°; C2-C3-C4-N5 58°; C3-C4-N5-H30 40°; C6-C7-N8-C9 -56°; C7-N8-C9-C10 -180°; hydrogen bond N5-H···O19 2.24 Å", "relative_energy_kj_per_mol": 1.4}
{"conformer": "4", "shape": "C1-C2-C3-C4 15°; C2-C3-C4-N5 59°; C3-C4-N5-H30 -171°; C6-C7-N8-C9 49°; C7-N8-C9-C10 75°", "relative_energy_kj_per_mol": 4.8}
{"conformer": "5", "shape": "C1-C2-C3-C4 104°; C2-C3-C4-N5 57°; C3-C4-N5-H30 -56°; C6-C7-N8-C9 62°; C7-N8-C9-C10 -150°", "relative_energy_kj_per_mol": 7.2}